# Vibrations of N#C[C@@H]1CC[C@@H](C#Cc2ccsc2)C1, C12H11NS (computed, gas phase, harmonic)

Harmonic vibrations (cm^-1): 3, 23, 40, 62, 111, 141, 175, 207, 272, 316, 401, 454, 466, 483, 503, 535, 546, 608, 635, 637, 696, 714, 798, 799, 819, 852, 865, 891, 903, 923, 943, 972, 995, 1032, 1065, 1081, 1093, 1100, 1178, 1191, 1210, 1222, 1262, 1280, 1303, 1308, 1334, 1340, 1371, 1380, 1401, 1449, 1490, 1498, 1515, 1568, 2290, 2294, 3060, 3062, 3078, 3080, 3085, 3122, 3133, 3139, 3228, 3255, 3258
Zero-point energy: 517.6 kJ/mol
Entropy at 298.15 K (vibrations below 60 cm^-1 counted as 60): 481.1 J/(mol K)
Rotational constants (GHz): 1.429, 0.237, 0.217